Bonds broken and formed, calculated (gas phase, 298.15 K, bond dissociation enthalpies in kJ/mol, ±2 kJ/mol):

N#Cc1ccc2cc(Cl)oc2c1 + C -> Cc1cc2ccc(C#N)cc2o1 + Cl: ΔH -48.1 kJ/mol
  broken: C-Cl in N#Cc1ccc2cc(Cl)oc2c1 423.5, C-H in C 438.0
  formed: C-C in Cc1cc2ccc(C#N)cc2o1 478.5, Cl-H in Cl 431.1

N#Cc1ccc2cc(F)oc2c1 + CCl -> C + N#Cc1cc(Cl)c2cc(F)oc2c1: ΔH -16.8 kJ/mol
  broken: H-C in N#Cc1ccc2cc(F)oc2c1 478.6, C-Cl in CCl 349.7
  formed: H-C in C 438.0, C-Cl in N#Cc1cc(Cl)c2cc(F)oc2c1 407.1

NC(=O)c1cc2ccc(C(=O)O)cc2o1 + N -> NC(=O)c1cc2ccc(N)cc2o1 + O=CO: ΔH 49.4 kJ/mol
  broken: C-C in NC(=O)c1cc2ccc(C(=O)O)cc2o1 448.9, N-H in N 448.6
  formed: C-N in NC(=O)c1cc2ccc(N)cc2o1 436.5, C-H in O=CO 411.6